Calculated positions (Å), relaxed molecules. Atoms in the order of the SMILES, hydrogens last

**CC[C@@H](O)/C=C/C(=O)P(C)C**

atom	x (Å)	y (Å)	z (Å)
C1	2.804	-2.151	-0.298
C2	3.097	-0.699	0.048
C3	2.057	-0.095	0.973
O4	2.520	1.214	1.303
C5	0.711	-0.006	0.325
C6	-0.387	-0.611	0.793
C7	-1.711	-0.547	0.135
O8	-2.589	-1.329	0.454
P9	-1.983	0.714	-1.218
C10	-1.981	2.227	-0.163
C11	-3.779	0.459	-1.425
H12	3.587	-2.563	-0.931
H13	1.857	-2.251	-0.827
H14	2.747	-2.764	0.602
H15	3.149	-0.089	-0.856
H16	4.064	-0.611	0.545
H17	1.981	-0.708	1.878
H18	1.887	1.609	1.907
H19	0.665	0.592	-0.581
H20	-0.346	-1.234	1.681
H21	-0.971	2.440	0.182
H22	-2.643	2.126	0.695
H23	-2.314	3.067	-0.772
H24	-4.301	0.458	-0.470
H25	-4.169	1.252	-2.063
H26	-3.951	-0.495	-1.918

**N#CC[C@@H](Cl)CCc1ccc(Cl)cc1**

atom	x (Å)	y (Å)	z (Å)
N1	-2.181	-2.479	2.217
C2	-1.148	-2.702	1.748
C3	0.157	-2.943	1.131
C4	0.578	-1.752	0.271
Cl5	2.240	-2.083	-0.318
C6	-0.359	-1.508	-0.896
C7	-0.001	-0.272	-1.724
C8	0.026	0.982	-0.894
C9	1.232	1.591	-0.553
C10	1.264	2.725	0.254
C11	0.070	3.250	0.726
Cl12	0.094	4.656	1.734
C13	-1.147	2.663	0.404
C14	-1.159	1.534	-0.404
H15	0.892	-3.117	1.915
H16	0.101	-3.842	0.518
H17	0.661	-0.860	0.888
H18	-0.372	-2.395	-1.532
H19	-1.363	-1.386	-0.482
H20	-0.737	-0.172	-2.524
H21	0.970	-0.422	-2.197
H22	2.161	1.175	-0.920
H23	2.200	3.196	0.515
H24	-2.066	3.088	0.778
H25	-2.108	1.076	-0.655

**CC(=O)[C@@H]1NC(=O)[C@H]1CC#N**

atom	x (Å)	y (Å)	z (Å)
C1	-0.981	2.233	-0.055
C2	-0.138	1.471	0.927
O3	0.553	2.001	1.766
C4	-0.198	-0.039	0.822
N5	0.593	-0.762	1.807
C6	1.502	-1.255	0.906
O7	2.496	-1.916	1.010
C8	0.730	-0.639	-0.277
C9	0.117	-1.639	-1.244
C10	-0.797	-0.966	-2.168
N11	-1.517	-0.376	-2.854
H12	-0.927	1.795	-1.052
H13	-2.025	2.173	0.260
H14	-0.675	3.274	-0.075
H15	-1.235	-0.373	0.750
H16	0.721	-0.554	2.785
H17	1.318	0.113	-0.801
H18	-0.438	-2.403	-0.697
H19	0.901	-2.139	-1.809

**C#C/C(C=O)=C/C=C**

atom	x (Å)	y (Å)	z (Å)
C1	-1.814	2.019	-1.934
C2	-1.351	1.231	-1.147
C3	-0.818	0.295	-0.210
C4	-1.786	-0.400	0.670
O5	-2.980	-0.210	0.631
C6	0.519	0.071	-0.146
C7	1.221	-0.836	0.737
C8	2.555	-0.956	0.691
H9	-2.221	2.713	-2.626
H10	-1.358	-1.119	1.383
H11	1.146	0.631	-0.831
H12	0.664	-1.430	1.448
H13	3.142	-0.377	-0.009
H14	3.082	-1.633	1.346

**C=C[C@@H](CO)OC/C=C/S**

atom	x (Å)	y (Å)	z (Å)
C1	-1.002	1.289	-1.761
C2	-0.378	1.593	-0.624
C3	0.711	0.748	-0.036
C4	2.009	1.517	0.139
O5	1.862	2.591	1.044
O6	0.379	0.309	1.282
C7	-0.755	-0.548	1.348
C8	-0.507	-1.870	0.694
C9	-1.229	-2.298	-0.343
S10	-1.065	-3.814	-1.202
H11	-0.753	0.390	-2.311
H12	-1.764	1.933	-2.178
H13	-0.629	2.494	-0.077
H14	0.892	-0.116	-0.684
H15	2.315	1.943	-0.815
H16	2.781	0.821	0.479
H17	1.492	2.216	1.848
H18	-0.942	-0.676	2.413
H19	-1.627	-0.067	0.899
H20	0.305	-2.471	1.089
H21	-2.027	-1.683	-0.744
H22	-0.064	-4.303	-0.462

**C#CC/C=C\COC**

atom	x (Å)	y (Å)	z (Å)
C1	0.254	-2.499	2.055
C2	0.622	-2.011	1.016
C3	1.036	-1.408	-0.252
C4	-0.156	-1.035	-1.093
C5	-0.515	0.197	-1.462
C6	0.167	1.483	-1.108
O7	-0.652	2.304	-0.295
C8	-0.795	1.783	1.010
H9	-0.063	-2.932	2.970
H10	1.668	-0.546	-0.049
H11	1.652	-2.129	-0.795
H12	-0.777	-1.868	-1.399
H13	-1.418	0.309	-2.050
H14	1.127	1.312	-0.611
H15	0.357	2.064	-2.010
H16	-1.288	0.808	1.007
H17	-1.396	2.491	1.570
H18	0.181	1.676	1.495

**Nc1ccc([C@@H]2N[C@H]2c2cccs2)cc1**

atom	x (Å)	y (Å)	z (Å)
N1	-0.186	5.057	0.634
C2	0.103	3.705	0.448
C3	-0.220	3.067	-0.751
C4	0.012	1.709	-0.913
C5	0.569	0.942	0.110
C6	0.828	-0.511	-0.034
N7	1.257	-1.078	-1.320
C8	-0.091	-1.379	-0.828
C9	-0.351	-2.782	-0.460
C10	-1.538	-3.349	-0.084
C11	-1.409	-4.726	0.241
C12	-0.126	-5.171	0.107
S13	0.929	-3.930	-0.426
C14	0.890	1.587	1.304
C15	0.660	2.944	1.476
H16	0.386	5.511	1.326
H17	-0.221	5.593	-0.217
H18	-0.659	3.638	-1.559
H19	-0.253	1.251	-1.859
H20	1.317	-0.975	0.814
H21	1.221	-0.360	-2.035
H22	-0.928	-0.867	-1.288
H23	-2.465	-2.796	-0.042
H24	-2.228	-5.354	0.556
H25	0.253	-6.164	0.278
H26	1.331	1.017	2.112
H27	0.916	3.420	2.415

**C=C[C@@H](O/C=C/CN)C(=C)C**

atom	x (Å)	y (Å)	z (Å)
C1	1.455	2.684	2.054
C2	1.718	1.874	1.033
C3	0.733	0.891	0.477
O4	0.717	1.096	-0.930
C5	-0.354	0.616	-1.612
C6	-1.384	-0.095	-1.148
C7	-2.495	-0.528	-2.050
N8	-2.613	-1.988	-2.025
C9	1.128	-0.521	0.861
C10	1.769	-1.322	0.012
C11	0.771	-0.916	2.261
H12	0.480	2.695	2.524
H13	2.204	3.355	2.448
H14	2.693	1.863	0.561
H15	-0.260	1.110	0.882
H16	-0.291	0.901	-2.654
H17	-1.436	-0.426	-0.120
H18	-2.323	-0.114	-3.051
H19	-3.443	-0.122	-1.695
H20	-1.769	-2.405	-2.393
H21	-3.378	-2.291	-2.613
H22	2.063	-2.319	0.308
H23	1.994	-1.001	-0.995
H24	-0.313	-0.918	2.394
H25	1.148	-1.909	2.494
H26	1.183	-0.208	2.982